# Conformers of CC(C)c1c[nH]c(C(N)=O)n1, calculated (isolated molecules, atoms numbered as in the SMILES, hydrogens last, ±0.4 kJ/mol)

conformer,shape,energy above the lowest (kJ/mol)
1,C1-C2-C4-C5 6°; N6-C7-C8-N9 -179°; C7-C8-N9-H21 0°,0.0
2,C1-C2-C4-C5 118°; N6-C7-C8-N9 -180°; C7-C8-N9-H21 -180°,0.4